Deprotonation enthalpies, computed (gas phase, 298.15 K, from a machine-learned potential, ±1.9 kJ/mol)

Oc1cncc(S)c1

{"ion_formed": "Oc1cncc([S-])c1", "atom": "S", "deprotonation_enthalpy_kj_per_mol": 1393.5}
{"ion_formed": "[O-]c1cncc(S)c1", "atom": "O", "deprotonation_enthalpy_kj_per_mol": 1415.3}

NC(=O)c1ncc[nH]1

{"ion_formed": "NC(=O)c1ncc[n-]1", "atom": "N", "deprotonation_enthalpy_kj_per_mol": 1437.0}
{"ion_formed": "[NH-]C(=O)c1ncc[nH]1", "atom": "N", "deprotonation_enthalpy_kj_per_mol": 1493.6}

CC(=O)NCCl

{"ion_formed": "[CH2-]C(=O)NCCl", "atom": "C", "deprotonation_enthalpy_kj_per_mol": 1526.1}

OCCC1OCOO1

{"ion_formed": "[O-]CCC1OCOO1", "atom": "O", "deprotonation_enthalpy_kj_per_mol": 1549.0}